## Reaction energies, computed (isolated molecules, 298.15 K, machine-learned potential, ±0.04 eV)

| reaction | type | reaction enthalpy (eV) | Gibbs energy of reaction (eV) | log10 K |
| --- | --- | --- | --- | --- |
| CC(=O)Nc1ccc2ccc([N+](=O)[O-])c(F)c2c1 + O → CC(=O)Nc1ccc2cccc(F)c2c1 + O[N+](=O)[O-] | reverse of the nitration of the aromatic ring with nitric acid | 1.031 | 0.967 | -16.3 |
| CC(=O)Nc1ccc2cccc(F)c2c1Cl + Cl → CC(=O)Nc1ccc2cccc(F)c2c1 + ClCl | reverse of the chlorination of the aromatic ring | 1.090 | 1.061 | -17.9 |
| CC(=O)Nc1ccc2cccc(F)c2c1[N+](=O)[O-] + O → CC(=O)Nc1ccc2cccc(F)c2c1 + O[N+](=O)[O-] | reverse of the nitration of the aromatic ring with nitric acid | 1.006 | 0.927 | -15.7 |
| CC + O=CNc1ccc2cccc(F)c2c1 → CC(=O)Nc1ccc2cccc(F)c2c1 + C | reverse of the exchange of groups with methane | -0.377 | -0.373 | 6.3 |